## Calculated bond lengths and angles (gas phase, atoms numbered as in the SMILES, hydrogens last)

### Cc1c([N+](=O)[O-])ccc2c(/C(=N\O)OCC=O)nccc12

{"bond": "C1-C2", "length_angstrom": 1.501}
{"bond": "C2:C3", "length_angstrom": 1.373}
{"bond": "C3-N4", "length_angstrom": 1.468}
{"bond": "N4=O5", "length_angstrom": 1.222}
{"bond": "N4-O6", "length_angstrom": 1.223}
{"bond": "C3:C7", "length_angstrom": 1.410}
{"bond": "C7:C8", "length_angstrom": 1.364}
{"bond": "C8:C9", "length_angstrom": 1.416}
{"bond": "C9:C10", "length_angstrom": 1.421}
{"bond": "C10-C11", "length_angstrom": 1.488}
{"bond": "C11=N12", "length_angstrom": 1.274}
{"bond": "N12-O13", "length_angstrom": 1.407}
{"bond": "C11-O14", "length_angstrom": 1.348}
{"bond": "O14-C15", "length_angstrom": 1.411}
{"bond": "C15-C16", "length_angstrom": 1.509}
{"bond": "C16=O17", "length_angstrom": 1.203}
{"bond": "C10:N18", "length_angstrom": 1.312}
{"bond": "N18:C19", "length_angstrom": 1.356}
{"bond": "C19:C20", "length_angstrom": 1.370}
{"bond": "C20:C21", "length_angstrom": 1.415}
{"bond": "C21:C2", "length_angstrom": 1.431}
{"bond": "C21:C9", "length_angstrom": 1.414}
{"bond": "C1-H22", "length_angstrom": 1.084}
{"bond": "C1-H23", "length_angstrom": 1.090}
{"bond": "C1-H24", "length_angstrom": 1.088}
{"bond": "C7-H25", "length_angstrom": 1.079}
{"bond": "C8-H26", "length_angstrom": 1.081}
{"bond": "O13-H27", "length_angstrom": 0.959}
{"bond": "C15-H28", "length_angstrom": 1.092}
{"bond": "C15-H29", "length_angstrom": 1.090}
{"bond": "C16-H30", "length_angstrom": 1.105}
{"bond": "C19-H31", "length_angstrom": 1.081}
{"bond": "C20-H32", "length_angstrom": 1.079}

{"angle": "C1-C2-C3", "value_degrees": 124.2}
{"angle": "C1-C2-C21", "value_degrees": 119.8}
{"angle": "C3-C2-C21", "value_degrees": 116.0}
{"angle": "C2-C3-N4", "value_degrees": 120.3}
{"angle": "C2-C3-C7", "value_degrees": 124.5}
{"angle": "N4-C3-C7", "value_degrees": 115.2}
{"angle": "C3-N4-O5", "value_degrees": 117.0}
{"angle": "C3-N4-O6", "value_degrees": 117.9}
{"angle": "O5-N4-O6", "value_degrees": 125.1}
{"angle": "C3-C7-C8", "value_degrees": 119.4}
{"angle": "C7-C8-C9", "value_degrees": 119.2}
{"angle": "C8-C9-C10", "value_degrees": 122.0}
{"angle": "C8-C9-C21", "value_degrees": 120.5}
{"angle": "C10-C9-C21", "value_degrees": 117.5}

### C#CCCC(=O)O[C@H](C)CC#N

{"bond": "C1#C2", "length_angstrom": 1.205}
{"bond": "C2-C3", "length_angstrom": 1.462}
{"bond": "C3-C4", "length_angstrom": 1.534}
{"bond": "C4-C5", "length_angstrom": 1.505}
{"bond": "C5=O6", "length_angstrom": 1.206}
{"bond": "C5-O7", "length_angstrom": 1.345}
{"bond": "O7-C8", "length_angstrom": 1.439}
{"bond": "C8-C9", "length_angstrom": 1.509}
{"bond": "C8-C10", "length_angstrom": 1.529}
{"bond": "C10-C11", "length_angstrom": 1.462}
{"bond": "C11#N12", "length_angstrom": 1.156}
{"bond": "C1-H13", "length_angstrom": 1.063}
{"bond": "C3-H14", "length_angstrom": 1.090}
{"bond": "C3-H15", "length_angstrom": 1.089}
{"bond": "C4-H16", "length_angstrom": 1.086}
{"bond": "C4-H17", "length_angstrom": 1.089}
{"bond": "C8-H18", "length_angstrom": 1.089}
{"bond": "C9-H19", "length_angstrom": 1.089}
{"bond": "C9-H20", "length_angstrom": 1.089}
{"bond": "C9-H21", "length_angstrom": 1.087}
{"bond": "C10-H22", "length_angstrom": 1.090}
{"bond": "C10-H23", "length_angstrom": 1.088}

{"angle": "C1-C2-C3", "value_degrees": 175.6}
{"angle": "C2-C3-C4", "value_degrees": 110.9}
{"angle": "C3-C4-C5", "value_degrees": 109.4}
{"angle": "C4-C5-O6", "value_degrees": 124.2}
{"angle": "C4-C5-O7", "value_degrees": 112.1}
{"angle": "O6-C5-O7", "value_degrees": 123.7}
{"angle": "C5-O7-C8", "value_degrees": 115.8}
{"angle": "O7-C8-C9", "value_degrees": 106.6}
{"angle": "O7-C8-C10", "value_degrees": 109.7}
{"angle": "C9-C8-C10", "value_degrees": 113.4}
{"angle": "C8-C10-C11", "value_degrees": 112.7}
{"angle": "C10-C11-N12", "value_degrees": 179.6}

### CCN(c1ccnnn1)[C@@]1(N(C)C)CC[C@H](/C=N/O)CC1

{"bond": "C1-C2", "length_angstrom": 1.521}
{"bond": "C2-N3", "length_angstrom": 1.471}
{"bond": "N3-C4", "length_angstrom": 1.367}
{"bond": "C4:C5", "length_angstrom": 1.405}
{"bond": "C5:C6", "length_angstrom": 1.369}
{"bond": "C6:N7", "length_angstrom": 1.344}
{"bond": "N7:N8", "length_angstrom": 1.313}
{"bond": "N8:N9", "length_angstrom": 1.320}
{"bond": "N3-C10", "length_angstrom": 1.486}
{"bond": "C10-N11", "length_angstrom": 1.474}
{"bond": "N11-C12", "length_angstrom": 1.452}
{"bond": "N11-C13", "length_angstrom": 1.454}
{"bond": "C10-C14", "length_angstrom": 1.544}
{"bond": "C14-C15", "length_angstrom": 1.527}
{"bond": "C15-C16", "length_angstrom": 1.542}
{"bond": "C16-C17", "length_angstrom": 1.498}
{"bond": "C17=N18", "length_angstrom": 1.272}
{"bond": "N18-O19", "length_angstrom": 1.404}
{"bond": "C16-C20", "length_angstrom": 1.534}
{"bond": "C20-C21", "length_angstrom": 1.527}
{"bond": "N9:C4", "length_angstrom": 1.354}
{"bond": "C21-C10", "length_angstrom": 1.554}
{"bond": "C1-H22", "length_angstrom": 1.090}
{"bond": "C1-H23", "length_angstrom": 1.088}
{"bond": "C1-H24", "length_angstrom": 1.090}
{"bond": "C2-H25", "length_angstrom": 1.086}
{"bond": "C2-H26", "length_angstrom": 1.082}
{"bond": "C5-H27", "length_angstrom": 1.073}
{"bond": "C6-H28", "length_angstrom": 1.081}
{"bond": "C12-H29", "length_angstrom": 1.089}
{"bond": "C12-H30", "length_angstrom": 1.100}
{"bond": "C12-H31", "length_angstrom": 1.087}
{"bond": "C13-H32", "length_angstrom": 1.089}
{"bond": "C13-H33", "length_angstrom": 1.099}
{"bond": "C13-H34", "length_angstrom": 1.086}
{"bond": "C14-H35", "length_angstrom": 1.093}
{"bond": "C14-H36", "length_angstrom": 1.088}
{"bond": "C15-H37", "length_angstrom": 1.090}
{"bond": "C15-H38", "length_angstrom": 1.092}
{"bond": "C16-H39", "length_angstrom": 1.093}
{"bond": "C17-H40", "length_angstrom": 1.089}
{"bond": "O19-H41", "length_angstrom": 0.960}
{"bond": "C20-H42", "length_angstrom": 1.090}
{"bond": "C20-H43", "length_angstrom": 1.086}
{"bond": "C21-H44", "length_angstrom": 1.091}
{"bond": "C21-H45", "length_angstrom": 1.087}

{"angle": "C1-C2-N3", "value_degrees": 113.9}
{"angle": "C2-N3-C4", "value_degrees": 116.2}
{"angle": "C2-N3-C10", "value_degrees": 122.6}
{"angle": "C4-N3-C10", "value_degrees": 121.1}
{"angle": "N3-C4-C5", "value_degrees": 126.1}
{"angle": "N3-C4-N9", "value_degrees": 115.4}
{"angle": "C5-C4-N9", "value_degrees": 118.5}
{"angle": "C4-C5-C6", "value_degrees": 115.7}
{"angle": "C5-C6-N7", "value_degrees": 124.0}
{"angle": "C6-N7-N8", "value_degrees": 117.7}
{"angle": "N7-N8-N9", "value_degrees": 122.4}
{"angle": "N8-N9-C4", "value_degrees": 121.7}
{"angle": "N3-C10-N11", "value_degrees": 106.5}
{"angle": "N3-C10-C14", "value_degrees": 110.7}

### CCN(c1ccnnn1)[C@@]1(N(C)C)CC[C@H](/C=N\O)CC1

{"bond": "C1-C2", "length_angstrom": 1.523}
{"bond": "C2-N3", "length_angstrom": 1.459}
{"bond": "N3-C4", "length_angstrom": 1.362}
{"bond": "C4:C5", "length_angstrom": 1.410}
{"bond": "C5:C6", "length_angstrom": 1.369}
{"bond": "C6:N7", "length_angstrom": 1.343}
{"bond": "N7:N8", "length_angstrom": 1.314}
{"bond": "N8:N9", "length_angstrom": 1.318}
{"bond": "N3-C10", "length_angstrom": 1.535}
{"bond": "C10-N11", "length_angstrom": 1.438}
{"bond": "N11-C12", "length_angstrom": 1.452}
{"bond": "N11-C13", "length_angstrom": 1.448}
{"bond": "C10-C14", "length_angstrom": 1.539}
{"bond": "C14-C15", "length_angstrom": 1.524}
{"bond": "C15-C16", "length_angstrom": 1.534}
{"bond": "C16-C17", "length_angstrom": 1.496}
{"bond": "C17=N18", "length_angstrom": 1.276}
{"bond": "N18-O19", "length_angstrom": 1.406}
{"bond": "C16-C20", "length_angstrom": 1.527}
{"bond": "C20-C21", "length_angstrom": 1.525}
{"bond": "N9:C4", "length_angstrom": 1.353}
{"bond": "C21-C10", "length_angstrom": 1.534}
{"bond": "C1-H22", "length_angstrom": 1.089}
{"bond": "C1-H23", "length_angstrom": 1.089}
{"bond": "C1-H24", "length_angstrom": 1.090}
{"bond": "C2-H25", "length_angstrom": 1.081}
{"bond": "C2-H26", "length_angstrom": 1.090}
{"bond": "C5-H27", "length_angstrom": 1.077}
{"bond": "C6-H28", "length_angstrom": 1.081}
{"bond": "C12-H29", "length_angstrom": 1.088}
{"bond": "C12-H30", "length_angstrom": 1.094}
{"bond": "C12-H31", "length_angstrom": 1.092}
{"bond": "C13-H32", "length_angstrom": 1.098}
{"bond": "C13-H33", "length_angstrom": 1.091}
{"bond": "C13-H34", "length_angstrom": 1.085}
{"bond": "C14-H35", "length_angstrom": 1.085}
{"bond": "C14-H36", "length_angstrom": 1.090}
{"bond": "C15-H37", "length_angstrom": 1.090}
{"bond": "C15-H38", "length_angstrom": 1.093}
{"bond": "C16-H39", "length_angstrom": 1.092}
{"bond": "C17-H40", "length_angstrom": 1.085}
{"bond": "O19-H41", "length_angstrom": 0.959}
{"bond": "C20-H42", "length_angstrom": 1.093}
{"bond": "C20-H43", "length_angstrom": 1.092}
{"bond": "C21-H44", "length_angstrom": 1.090}
{"bond": "C21-H45", "length_angstrom": 1.088}

{"angle": "C1-C2-N3", "value_degrees": 113.5}
{"angle": "C2-N3-C4", "value_degrees": 116.2}
{"angle": "C2-N3-C10", "value_degrees": 118.9}
{"angle": "C4-N3-C10", "value_degrees": 123.9}
{"angle": "N3-C4-C5", "value_degrees": 123.1}
{"angle": "N3-C4-N9", "value_degrees": 118.9}
{"angle": "C5-C4-N9", "value_degrees": 118.0}
{"angle": "C4-C5-C6", "value_degrees": 116.2}
{"angle": "C5-C6-N7", "value_degrees": 123.7}
{"angle": "C6-N7-N8", "value_degrees": 117.7}
{"angle": "N7-N8-N9", "value_degrees": 122.7}
{"angle": "N8-N9-C4", "value_degrees": 121.7}
{"angle": "N3-C10-N11", "value_degrees": 111.2}
{"angle": "N3-C10-C14", "value_degrees": 109.1}

### CCN(c1ccnnn1)[C@@]1(N(C)C)CC[C@@H](/C=N\O)CC1

{"bond": "C1-C2", "length_angstrom": 1.521}
{"bond": "C2-N3", "length_angstrom": 1.467}
{"bond": "N3-C4", "length_angstrom": 1.365}
{"bond": "C4:C5", "length_angstrom": 1.406}
{"bond": "C5:C6", "length_angstrom": 1.369}
{"bond": "C6:N7", "length_angstrom": 1.344}
{"bond": "N7:N8", "length_angstrom": 1.314}
{"bond": "N8:N9", "length_angstrom": 1.322}
{"bond": "N3-C10", "length_angstrom": 1.488}
{"bond": "C10-N11", "length_angstrom": 1.473}
{"bond": "N11-C12", "length_angstrom": 1.455}
{"bond": "N11-C13", "length_angstrom": 1.458}
{"bond": "C10-C14", "length_angstrom": 1.543}
{"bond": "C14-C15", "length_angstrom": 1.523}
{"bond": "C15-C16", "length_angstrom": 1.527}
{"bond": "C16-C17", "length_angstrom": 1.495}
{"bond": "C17=N18", "length_angstrom": 1.276}
{"bond": "N18-O19", "length_angstrom": 1.407}
{"bond": "C16-C20", "length_angstrom": 1.532}
{"bond": "C20-C21", "length_angstrom": 1.528}
{"bond": "N9:C4", "length_angstrom": 1.348}
{"bond": "C21-C10", "length_angstrom": 1.540}
{"bond": "C1-H22", "length_angstrom": 1.088}
{"bond": "C1-H23", "length_angstrom": 1.090}
{"bond": "C1-H24", "length_angstrom": 1.088}
{"bond": "C2-H25", "length_angstrom": 1.094}
{"bond": "C2-H26", "length_angstrom": 1.082}
{"bond": "C5-H27", "length_angstrom": 1.078}
{"bond": "C6-H28", "length_angstrom": 1.081}
{"bond": "C12-H29", "length_angstrom": 1.086}
{"bond": "C12-H30", "length_angstrom": 1.099}
{"bond": "C12-H31", "length_angstrom": 1.089}
{"bond": "C13-H32", "length_angstrom": 1.090}
{"bond": "C13-H33", "length_angstrom": 1.087}
{"bond": "C13-H34", "length_angstrom": 1.097}
{"bond": "C14-H35", "length_angstrom": 1.088}
{"bond": "C14-H36", "length_angstrom": 1.090}
{"bond": "C15-H37", "length_angstrom": 1.094}
{"bond": "C15-H38", "length_angstrom": 1.091}
{"bond": "C16-H39", "length_angstrom": 1.092}
{"bond": "C17-H40", "length_angstrom": 1.085}
{"bond": "O19-H41", "length_angstrom": 0.959}
{"bond": "C20-H42", "length_angstrom": 1.090}
{"bond": "C20-H43", "length_angstrom": 1.092}
{"bond": "C21-H44", "length_angstrom": 1.094}
{"bond": "C21-H45", "length_angstrom": 1.082}

{"angle": "C1-C2-N3", "value_degrees": 113.3}
{"angle": "C2-N3-C4", "value_degrees": 116.3}
{"angle": "C2-N3-C10", "value_degrees": 115.7}
{"angle": "C4-N3-C10", "value_degrees": 127.8}
{"angle": "N3-C4-C5", "value_degrees": 121.5}
{"angle": "N3-C4-N9", "value_degrees": 119.9}
{"angle": "C5-C4-N9", "value_degrees": 118.7}
{"angle": "C4-C5-C6", "value_degrees": 116.1}
{"angle": "C5-C6-N7", "value_degrees": 123.3}
{"angle": "C6-N7-N8", "value_degrees": 118.0}
{"angle": "N7-N8-N9", "value_degrees": 122.6}
{"angle": "N8-N9-C4", "value_degrees": 121.3}
{"angle": "N3-C10-N11", "value_degrees": 105.8}
{"angle": "N3-C10-C14", "value_degrees": 108.0}

### CC(=O)Nc1ccc(F)nc1N

{"bond": "C1-C2", "length_angstrom": 1.507}
{"bond": "C2=O3", "length_angstrom": 1.220}
{"bond": "C2-N4", "length_angstrom": 1.362}
{"bond": "N4-C5", "length_angstrom": 1.418}
{"bond": "C5:C6", "length_angstrom": 1.386}
{"bond": "C6:C7", "length_angstrom": 1.387}
{"bond": "C7:C8", "length_angstrom": 1.383}
{"bond": "C8-F9", "length_angstrom": 1.335}
{"bond": "C8:N10", "length_angstrom": 1.307}
{"bond": "N10:C11", "length_angstrom": 1.339}
{"bond": "C11-N12", "length_angstrom": 1.370}
{"bond": "C11:C5", "length_angstrom": 1.409}
{"bond": "C1-H13", "length_angstrom": 1.087}
{"bond": "C1-H14", "length_angstrom": 1.088}
{"bond": "C1-H15", "length_angstrom": 1.086}
{"bond": "N4-H16", "length_angstrom": 1.005}
{"bond": "C6-H17", "length_angstrom": 1.082}
{"bond": "C7-H18", "length_angstrom": 1.077}
{"bond": "N12-H19", "length_angstrom": 1.012}
{"bond": "N12-H20", "length_angstrom": 1.007}

{"angle": "C1-C2-O3", "value_degrees": 121.9}
{"angle": "C1-C2-N4", "value_degrees": 115.4}
{"angle": "O3-C2-N4", "value_degrees": 122.7}
{"angle": "C2-N4-C5", "value_degrees": 126.1}
{"angle": "N4-C5-C6", "value_degrees": 119.0}
{"angle": "N4-C5-C11", "value_degrees": 122.6}
{"angle": "C6-C5-C11", "value_degrees": 118.3}
{"angle": "C5-C6-C7", "value_degrees": 120.6}
{"angle": "C6-C7-C8", "value_degrees": 115.5}
{"angle": "C7-C8-F9", "value_degrees": 118.4}
{"angle": "C7-C8-N10", "value_degrees": 126.1}
{"angle": "F9-C8-N10", "value_degrees": 115.4}
{"angle": "C8-N10-C11", "value_degrees": 118.4}
{"angle": "N10-C11-N12", "value_degrees": 116.8}